Bonds broken and formed (calculated, gas phase, 298.15 K, bond dissociation enthalpies in kcal/mol, machine-learned potential, ±0.7 kcal/mol)

COc1ccc(CC(=O)N(C)CCF)cc1 + CCl (chloromethane) → C (methane) + COc1ccc(CC(=O)N(C)CCF)cc1Cl
Broken: H-C in COc1ccc(CC(=O)N(C)CCF)cc1 112.5, C-Cl in CCl (chloromethane) 83.6
Formed: H-C in C (methane) 104.7, C-Cl in COc1ccc(CC(=O)N(C)CCF)cc1Cl 95.1
ΔH = 196.1 - 199.8 = -3.7 kcal/mol

COc1ccc(CN(C)C(=O)COC(C)=O)cc1 + CCl (chloromethane) → COc1ccc(CN(C)C(C)=O)cc1 + CC(=O)OCCl
Broken: C-C in COc1ccc(CN(C)C(=O)COC(C)=O)cc1 83.8, C-Cl in CCl (chloromethane) 83.6
Formed: C-C in COc1ccc(CN(C)C(C)=O)cc1 86.0, C-Cl in CC(=O)OCCl 80.9
ΔH = 167.4 - 166.9 = 0.5 kcal/mol